# Computed reaction thermochemistry (gas phase, 298.15 K, ±0.8 kcal/mol)

reaction,type,heat of reaction (kcal/mol),Gibbs energy of reaction (kcal/mol),log10 K
O=C(NC1CCCS1)c1ncns1 + ClCl -> O=C(NC1CC(Cl)CS1)c1ncns1 + Cl,chlorination of a saturated carbon,-29.4,-28.4,20.8